Distorted molecules, computed positions (Å), displacements from the relaxed shape (Å), forces (eV/Å, ±0.009) and work on the way back, half of force times distance (eV). Atoms in the order of the SMILES, hydrogens last

C/N=C(/CCCl)c1ccc(N)cc1

atom	x (Å)	y (Å)	z (Å)	dx (Å)	dy (Å)	dz (Å)	Fx (eV/Å)	Fy (eV/Å)	Fz (eV/Å)	work (eV)
C1	-0.40	-0.24	-2.82	-0.04	0.00	-0.06	0.56	-3.60	1.57	0.06
N2	-1.45	-0.44	-1.81	-0.02	-0.06	-0.02	0.47	1.04	-0.54	0.03
C3	-1.18	-0.24	-0.58	0.00	0.04	-0.04	0.16	-0.81	0.46	0.03
C4	-2.26	-0.46	0.43	0.06	0.02	0.00	-2.14	0.70	-1.08	0.06
C5	-3.63	-0.75	-0.22	-0.02	0.11	0.04	1.97	-4.84	-1.67	0.32
Cl6	-4.92	-1.08	0.92	-0.02	0.03	-0.04	-0.22	0.30	0.44	0.00
C7	0.13	0.07	0.06	-0.01	0.03	-0.02	0.61	-0.13	-0.05	0.00
C8	0.88	1.20	-0.30	0.06	-0.01	-0.04	-0.11	0.35	0.31	0.01
C9	2.09	1.48	0.35	0.06	-0.05	0.01	-1.30	0.11	-1.14	0.05
C10	2.63	0.63	1.31	0.04	-0.06	0.01	-0.75	0.36	0.08	0.03
N11	3.77	1.04	1.95	0.00	0.00	0.00	1.11	-3.26	2.53	0.00
C12	1.94	-0.52	1.71	0.03	-0.04	0.06	-3.03	1.83	-3.71	0.19
C13	0.68	-0.76	1.04	-0.02	0.03	-0.01	1.15	-2.04	1.81	0.05
H14	-0.62	-0.97	-3.62	-0.10	0.02	-0.08	0.50	0.45	0.39	0.04
H15	-0.33	0.68	-3.22	0.11	-0.05	0.02	-0.78	3.24	-1.35	0.14
H16	0.64	-0.33	-2.41	0.00	0.02	-0.06	-0.57	-0.72	-0.20	0.00
H17	-2.04	-1.22	1.12	0.01	0.03	-0.03	0.45	-0.86	0.73	0.02
H18	-2.41	0.44	0.99	0.05	0.01	-0.02	0.27	0.65	0.56	0.00
H19	-3.49	-1.82	-0.86	0.02	-0.03	-0.04	-0.36	2.84	1.72	0.08
H20	-3.91	-0.08	-0.97	0.04	0.00	-0.04	-0.51	1.27	-0.62	0.00
H21	0.42	1.91	-1.02	0.02	0.03	-0.02	0.61	-0.49	0.50	0.01
H22	2.53	2.43	0.07	-0.01	-0.02	-0.01	0.46	-0.11	0.27	0.00
H23	4.37	1.59	1.44	-0.01	-0.06	0.02	1.22	1.13	-1.06	0.05
H24	4.29	0.19	2.35	0.01	-0.07	0.01	-0.88	2.07	-0.71	0.08
H25	2.27	-1.21	2.38	-0.06	-0.07	-0.01	0.99	-1.41	1.68	-0.01
H26	0.25	-1.77	1.39	0.06	-0.07	0.05	0.12	1.92	-0.93	0.09

Sum of the work: 1.31 eV. Energy above the relaxed shape: 1.41 eV

C=CCC(=N)C(=O)O

atom	x (Å)	y (Å)	z (Å)	dx (Å)	dy (Å)	dz (Å)	Fx (eV/Å)	Fy (eV/Å)	Fz (eV/Å)	work (eV)
C1	-1.70	-1.80	0.89	-0.03	-0.03	0.04	-0.17	-0.28	0.25	-0.01
C2	-1.44	-0.76	0.05	-0.03	0.06	0.10	-1.45	-3.50	-4.15	0.29
C3	-0.63	0.38	0.28	0.05	-0.06	0.01	-1.53	2.14	4.18	0.08
C4	0.67	0.43	-0.32	-0.05	-0.01	-0.04	-3.65	6.72	3.37	0.01
N5	1.35	-0.44	-0.67	-0.04	0.11	0.05	6.03	-9.08	-4.05	0.72
C6	1.34	1.73	-0.28	-0.10	-0.05	0.03	3.57	7.61	1.04	0.35
O7	0.94	2.87	0.17	0.02	0.07	0.11	0.73	-5.43	-1.90	0.29
O8	2.78	1.75	-0.73	0.09	0.04	0.04	-4.32	0.09	1.21	0.17
H9	-1.28	-1.69	1.94	0.09	-0.02	0.06	-0.80	-0.43	-1.30	0.07
H10	-2.30	-2.76	0.60	-0.09	-0.09	0.02	1.33	2.16	0.58	0.15
H11	-1.70	-0.87	-1.17	0.04	0.09	-0.10	0.22	0.06	3.39	0.16
H12	-1.08	1.27	-0.10	0.11	-0.05	0.03	-0.94	0.76	-0.02	0.07
H13	-0.58	0.57	1.46	0.03	-0.02	0.11	0.39	-0.19	-2.39	0.12
H14	0.92	-1.37	-0.66	0.06	0.05	0.00	0.14	0.29	0.14	-0.01
H15	2.87	0.84	-1.01	0.03	0.06	-0.02	0.44	-0.92	-0.33	0.02

Sum of the work: 2.49 eV. Energy above the relaxed shape: 2.56 eV